Molecules in contact, computed (gas phase, best geometry found, against the relaxed molecules far apart, ±0.1 kcal/mol)

pair: interaction energy (kcal/mol) | closest contact
- O=S(=O)(O)CCl with Nc1ccccc1: -8.0 | H···C 2.64 Å
- c1ccoc1 with O=CC=O: -4.4 | H···O 2.73 Å
- N#CCC=O with CCl: -5.3 | O···H 2.47 Å
- CN(C)CCO with c1cnc[nH]1: -8.2 | O···H 1.88 Å
- [Br-] with CC=O: -11.3 | Br···H 2.88 Å
- CCCCCN with ClC(Cl)Cl: -7.0 | N···H 2.15 Å